Relaxed molecules, calculated positions (Å). Atoms in the order of the SMILES, hydrogens last

OB(O)CSSCc1ccc(C(F)(F)F)cc1:

Aromatic bonds: C8:C9, C8:C17, C9:C10, C10:C11, C11:C16, C16:C17

Angles: O1–B2–O3 116°, O1–B2–C4 121°, O3–B2–C4 122°, B2–C4–S5 114°, C4–S5–S6 104°, S5–S6–C7 103°, S6–C7–C8 112°, C7–C8–C9 121°, C7–C8–C17 120°, C9–C8–C17 119°, C8–C9–C10 121°, C9–C10–C11 120°, C10–C11–C12 121°, C10–C11–C16 120°, C12–C11–C16 119°, C11–C12–F13 112°, C11–C12–F14 113°, C11–C12–F15 111°, F13–C12–F14 107°, F13–C12–F15 107°, F14–C12–F15 107°, C11–C16–C17 120°, C8–C17–C16 121°

atom x y z
O1 0.532 -1.759 2.281
B2 0.403 -0.488 2.747
O3 1.146 -0.167 3.834
C4 -0.621 0.534 2.088
S5 -0.069 2.265 2.109
S6 1.824 2.199 1.367
C7 1.570 2.290 -0.440
C8 0.778 1.130 -0.951
C9 -0.534 1.304 -1.381
C10 -1.309 0.210 -1.756
C11 -0.763 -1.064 -1.706
C12 -1.585 -2.271 -2.040
F13 -0.945 -3.091 -2.882
F14 -2.754 -1.956 -2.599
F15 -1.856 -2.991 -0.937
C16 0.560 -1.250 -1.302
C17 1.321 -0.158 -0.925
H18 0.000 -1.927 1.503
H19 1.046 0.755 4.077
H20 -1.535 0.551 2.694
H21 -0.915 0.258 1.076
H22 1.094 3.238 -0.680
H23 2.585 2.294 -0.841
H24 -0.961 2.297 -1.402
H25 -2.332 0.348 -2.076
H26 0.983 -2.245 -1.279
H27 2.336 -0.303 -0.581

Cc1ccc(CCl)[nH]1:

Aromatic bonds: C2:C3, C2:N8, C3:C4, C4:C5, C5:N8

Angles: C1–C2–C3 131°, C1–C2–N8 122°, C3–C2–N8 107°, C2–C3–C4 108°, C3–C4–C5 107°, C4–C5–C6 130°, C4–C5–N8 107°, C6–C5–N8 122°, C5–C6–Cl7 112°, C2–N8–C5 110°

atom x y z
C1 -2.059 -1.497 -0.073
C2 -0.771 -0.785 -0.294
C3 0.146 -0.875 -1.312
C4 1.190 0.053 -1.037
C5 0.885 0.674 0.149
C6 1.640 1.675 0.923
Cl7 0.677 3.175 1.224
N8 -0.302 0.147 0.595
H9 -2.056 -2.052 0.865
H10 -2.901 -0.804 -0.050
H11 -2.230 -2.204 -0.881
H12 0.071 -1.533 -2.160
H13 2.070 0.238 -1.629
H14 1.921 1.321 1.911
H15 2.528 1.976 0.379
H16 -0.809 0.491 1.390